Electron affinities of radicals, computed (gas phase, 298.15 K, ±0.5 kcal/mol):

radical                    anion                       electron affinity (kcal/mol)
[C]#CCOC(=N)CSC            [C-]#CCOC(=N)CSC            79.0
[C]#CCOC(=N)Cc1ccc(Cl)cc1  [C-]#CCOC(=N)Cc1ccc(Cl)cc1  80.5
C=CCC(=N)O[CH]C#N          C=CCC(=N)O[CH-]C#N          41.2